Conformers of CC(C)(CC#N)c1cscc1OC(F)(F)F (calculated, gas phase, atoms numbered as in the SMILES, hydrogens last, ±0.1 kcal/mol)

conformer,shape,energy above the lowest (kcal/mol)
1,C1-C2-C4-C5 -62°; C1-C2-C7-C8 -1°; C10-C11-O12-C13 -6°; C11-O12-C13-F14 -178°,0.00
2,C1-C2-C4-C5 179°; C1-C2-C7-C8 121°; C10-C11-O12-C13 53°; C11-O12-C13-F14 53°,0.08
3,C1-C2-C4-C5 -60°; C1-C2-C7-C8 1°; C10-C11-O12-C13 9°; C11-O12-C13-F14 58°,0.12
4,C1-C2-C4-C5 61°; C1-C2-C7-C8 -120°; C10-C11-O12-C13 -52°; C11-O12-C13-F14 -53°,0.25
5,C1-C2-C4-C5 60°; C1-C2-C7-C8 119°; C10-C11-O12-C13 0°; C11-O12-C13-F14 -180°,1.01